Bond dissociation enthalpies (calculated, isolated molecules, 298.15 K, from a machine-learned potential, ±0.5 kcal/mol)

O=CC1NC(=O)NC1=O

bond: radicals formed; bond dissociation enthalpy (kcal/mol)
C-C: [CH]=O + O=C1[CH]NC(=O)N1; 67.0
C-H: O=C[C]1NC(=O)NC1=O + [H]; 76.3
C-H: O=[C]C1NC(=O)NC1=O + [H]; 92.4
N-H: O=CC1[N]C(=O)NC1=O + [H]; 111.1
N-H: O=CC1NC(=O)[N]C1=O + [H]; 120.8

C#CC1C(=O)NC1c1ccc(OC)cc1

C-O: C#CC1C(=O)NC1c1ccc([O])cc1 + [CH3]; 65.3
C-H: C#CC1[C](c2ccc(OC)cc2)NC1=O + [H]; 87.8
C-H: C#C[C]1C(=O)NC1c1ccc(OC)cc1 + [H]; 89.0
C-H: C#CC1C(=O)NC1c1ccc(O[CH2])cc1 + [H]; 97.8
C-O: C#CC1C(=O)NC1c1cc[c]cc1 + C[O]; 102.3
C-C: C#CC1[CH]NC1=O + COc1cc[c]cc1; 104.8
N-H: C#CC1C(=O)[N]C1c1ccc(OC)cc1 + [H]; 109.4
C-H: C#CC1C(=O)NC1c1c[c]c(OC)cc1 + [H]; 112.8
C-H: C#CC1C(=O)NC1c1[c]cc(OC)cc1 + [H]; 112.8
C-C: [C]#C + COc1ccc(C2[CH]C(=O)N2)cc1; 124.5
C-H: [C]#CC1C(=O)NC1c1ccc(OC)cc1 + [H]; 133.4

C#CC1NC(=O)C1CC(=O)O

C-H: C#C[C]1NC(=O)C1CC(=O)O + [H]; 88.0
C-C: C#CC1[CH]C(=O)N1 + [CH2]C(=O)O; 89.0
C-C: C#CC1NC(=O)C1[CH2] + O=[C]O; 93.3
C-H: C#CC1NC(=O)C1[CH]C(=O)O + [H]; 95.1
C-H: C#CC1NC(=O)[C]1CC(=O)O + [H]; 99.4
C-O: C#CC1NC(=O)C1C[C]=O + [OH]; 110.1
O-H: C#CC1NC(=O)C1CC([O])=O + [H]; 110.5
N-H: C#CC1[N]C(=O)C1CC(=O)O + [H]; 110.6
C-C: [C]#C + O=C(O)CC1[CH]NC1=O; 122.7
C-H: [C]#CC1NC(=O)C1CC(=O)O + [H]; 133.5